Computed forces (±0.00018 hartree/bohr), one bond to hydrogen stretched or pressed. Atoms in the order of the SMILES, hydrogens last

molecule              bond    relaxed length (bohr)  length (bohr)  force on H, away from its neighbour (hartree/bohr)  energy above the relaxed shape (hartree)
Clc1ccc(CC(Br)Br)cc1  C6–H15  2.064                  2.269          -0.0508                                             0.0058